Reaction enthalpies from bond strengths, calculated (gas phase, 298.15 K, bond dissociation enthalpies in kJ/mol, machine-learned potential, ±3 kJ/mol):

COC1CC(O)(NC(=O)c2nnc[nH]2)CC1NCc1ccnnn1 + ClCl -> COC1CC(O)(NC(=O)c2nnc[nH]2)CC1NCc1nnncc1Cl + Cl; broken C-H in COC1CC(O)(NC(=O)c2nnc[nH]2)CC1NCc1ccnnn1 488.5, Cl-Cl in ClCl 242.0; formed C-Cl in COC1CC(O)(NC(=O)c2nnc[nH]2)CC1NCc1nnncc1Cl 387.6, H-Cl in Cl 431.1; ΔH 730.5 - 818.7 = -88.2 kJ/mol